**Calculated conformers (isolated molecules, atoms numbered as in the SMILES, hydrogens last, ±0.1 kcal/mol)**

NC/C(=C/[C@@H]1CC[C@@H](Br)C1)c1cc(NN)c2c[nH]cc2c1C=O:

conformer	shape	relative energy (kcal/mol)
1	H24-N1-C2-C3 -61°; N1-C2-C3-C4 -119°; C3-C4-C5-C6 -111°; C2-C3-C11-C12 75°; C12-C13-N14-N15 15°	0.00
2	H24-N1-C2-C3 61°; N1-C2-C3-C4 116°; C3-C4-C5-C6 -128°; C2-C3-C11-C12 99°; C12-C13-N14-N15 18°	0.59
3	H24-N1-C2-C3 62°; N1-C2-C3-C4 116°; C3-C4-C5-C6 -127°; C2-C3-C11-C12 104°; C12-C13-N14-N15 152°	0.79
4	H24-N1-C2-C3 62°; N1-C2-C3-C4 117°; C3-C4-C5-C6 122°; C2-C3-C11-C12 94°; C12-C13-N14-N15 17°	2.67
5	H24-N1-C2-C3 59°; N1-C2-C3-C4 2°; C3-C4-C5-C6 112°; C2-C3-C11-C12 85°; C12-C13-N14-N15 15°	2.98

NC/C(=C/[C@@H]1CC[C@H](Br)C1)c1cc(NN)c2c[nH]cc2c1C=O:

conformer	shape	relative energy (kcal/mol)
1	H24-N1-C2-C3 61°; N1-C2-C3-C4 117°; C3-C4-C5-C6 -127°; C2-C3-C11-C12 98°; C12-C13-N14-N15 15°	0.00
2	H24-N1-C2-C3 -60°; N1-C2-C3-C4 -117°; C3-C4-C5-C6 -117°; C2-C3-C11-C12 70°; C12-C13-N14-N15 147°	0.67
3	H24-N1-C2-C3 175°; N1-C2-C3-C4 116°; C3-C4-C5-C6 -130°; C2-C3-C11-C12 98°; C12-C13-N14-N15 16°	1.39
4	H24-N1-C2-C3 63°; N1-C2-C3-C4 115°; C3-C4-C5-C6 96°; C2-C3-C11-C12 102°; C12-C13-N14-N15 18°	4.78
5	H24-N1-C2-C3 59°; N1-C2-C3-C4 1°; C3-C4-C5-C6 2°; C2-C3-C11-C12 91°; C12-C13-N14-N15 146°	5.08

NC/C(=C\[C@@H]1CC[C@@H](Br)C1)c1cc(NN)c2c[nH]cc2c1C=O:

conformer	shape	relative energy (kcal/mol)
1	H24-N1-C2-C3 60°; N1-C2-C3-C4 114°; C3-C4-C5-C6 -121°; C2-C3-C11-C12 -65°; C12-C13-N14-N15 -17°	0.00
2	H24-N1-C2-C3 -172°; N1-C2-C3-C4 -97°; C3-C4-C5-C6 -119°; C2-C3-C11-C12 66°; C12-C13-N14-N15 17°	0.57
3	H24-N1-C2-C3 177°; N1-C2-C3-C4 113°; C3-C4-C5-C6 -120°; C2-C3-C11-C12 -60°; C12-C13-N14-N15 17°	1.56
4	H24-N1-C2-C3 174°; N1-C2-C3-C4 -86°; C3-C4-C5-C6 117°; C2-C3-C11-C12 -51°; C12-C13-N14-N15 18°	4.02
5	H24-N1-C2-C3 -68°; N1-C2-C3-C4 85°; C3-C4-C5-C6 146°; C2-C3-C11-C12 -66°; C12-C13-N14-N15 19°	4.83

NC/C(=C\[C@@H]1CC[C@H](Br)C1)c1cc(NN)c2c[nH]cc2c1C=O:

conformer	shape	relative energy (kcal/mol)
1	H24-N1-C2-C3 -176°; N1-C2-C3-C4 82°; C3-C4-C5-C6 -119°; C2-C3-C11-C12 49°; C12-C13-N14-N15 17°	0.00
2	H24-N1-C2-C3 -61°; N1-C2-C3-C4 -111°; C3-C4-C5-C6 -120°; C2-C3-C11-C12 -102°; C12-C13-N14-N15 -15°	2.02
3	H24-N1-C2-C3 176°; N1-C2-C3-C4 97°; C3-C4-C5-C6 -120°; C2-C3-C11-C12 -61°; C12-C13-N14-N15 17°	2.70
4	H24-N1-C2-C3 -58°; N1-C2-C3-C4 -98°; C3-C4-C5-C6 131°; C2-C3-C11-C12 65°; C12-C13-N14-N15 14°	4.82
5	H24-N1-C2-C3 70°; N1-C2-C3-C4 -105°; C3-C4-C5-C6 132°; C2-C3-C11-C12 64°; C12-C13-N14-N15 14°	5.89

C[SiH2]SC:

conformer	shape	relative energy (kcal/mol)
1	C1-Si2-S3-C4 179°	0.00
2	C1-Si2-S3-C4 65°	0.05

CCCC(=O)N(B(O)O)[C@@]1(OCC)CC[C@@](Br)(NC(C)=O)C1:

conformer	shape	relative energy (kcal/mol)
1	C1-C2-C3-C4 -67°; C2-C3-C4-O5 -42°; C3-C4-N6-B7 -53°; C4-N6-B7-O8 -146°; N6-B7-O8-H30 9°; hydrogen bond O8-H···O11 1.88 Å	0.00
2	C1-C2-C3-C4 179°; C2-C3-C4-O5 -13°; C3-C4-N6-B7 1°; C4-N6-B7-O8 73°; N6-B7-O8-H30 -178°	2.68
3	C1-C2-C3-C4 -55°; C2-C3-C4-O5 125°; C3-C4-N6-B7 -29°; C4-N6-B7-O8 -29°; N6-B7-O8-H30 178°; hydrogen bond O9-H···O11 1.83 Å	3.05
4	C1-C2-C3-C4 179°; C2-C3-C4-O5 -16°; C3-C4-N6-B7 20°; C4-N6-B7-O8 75°; N6-B7-O8-H30 177°	3.76
5	C1-C2-C3-C4 180°; C2-C3-C4-O5 -11°; C3-C4-N6-B7 2°; C4-N6-B7-O8 -133°; N6-B7-O8-H30 -171°	6.07